## Computed reaction thermochemistry (gas phase, 298.15 K, ±0.5 kcal/mol)

reaction: type | reaction enthalpy (kcal/mol)
- CC#CC(C)=O + methane, C ⇌ CC#CC + acetaldehyde, CC=O: exchange of groups with methane | 6.0
- CC#CC(C)=O + hydrogen, [H][H] ⇌ CC#CC(C)O: hydrogenation of the C=O bond | -14.0
- CC#CC(C)=O + methanol, CO ⇌ CC#CC(C)(O)OC: addition of methanol to the carbonyl group | -7.0
- CC#CC(C)=O + methylamine, CN ⇌ CC#CC(C)=NC + water, O: imine formation with methylamine | -1.0
- CC#CC(C)=O + hydrogen, [H][H] ⇌ CC=CC(C)=O: hydrogenation of the C#C bond to C=C | -42.9
- CC#CC(C)=O + chlorine, ClCl ⇌ CC(=O)C#CCCl + hydrogen chloride, Cl: chlorination of a saturated carbon | -23.1
- CC#CC(C)=O + chlorine, ClCl ⇌ CC#CC(=O)CCl + hydrogen chloride, Cl: chlorination of a saturated carbon | -24.0
- CC#CC(C)=O + hydrogen cyanide, C#N ⇌ CC#CC(C)(O)C#N: addition of hydrogen cyanide to the carbonyl group | -7.7